## Acidities, computed (gas phase, 298.15 K, machine-learned potential, ±0.6 kcal/mol)

### COc1ccc(CC(=O)C=CC(F)F)cc1

ion formed: atom; deprotonation enthalpy (kcal/mol)
- COc1ccc([CH-]C(=O)C=CC(F)F)cc1: C; 338.0

### CP(C)C=CC(=O)CC(C)(C)C

- CP(C)C=CC(=O)[CH-]C(C)(C)C: C; 354.3